Bonds broken and formed, computed (gas phase, 298.15 K, bond dissociation enthalpies in kJ/mol, from a machine-learned potential, ±2 kJ/mol)

CC(=O)NCNCO + chloromethane (CCl) -> methane (C) + CC(=O)NCNC(O)Cl: ΔH -29.3 kJ/mol
  broken: H-C in CC(=O)NCNCO 400.9, C-Cl in chloromethane (CCl) 349.7
  formed: H-C in methane (C) 438.0, C-Cl in CC(=O)NCNC(O)Cl 341.9